Conformers of S[C@@H]1CC[C@H]2CNC[C@H]2C1 (calculated, isolated molecules, atoms numbered as in the SMILES, hydrogens last, ±0.004 eV)

conformer,shape,energy above the lowest (eV)
1,H11-S1-C2-C3 63°; S1 on C2 equatorial; C6 on C5 equatorial; C8 on C9 axial,0.000
2,H11-S1-C2-C3 -61°; S1 on C2 equatorial; C6 on C5 equatorial; C8 on C9 axial,0.008
3,H11-S1-C2-C3 -61°; S1 on C2 axial; C6 on C5 axial; C8 on C9 equatorial,0.034
4,H11-S1-C2-C3 64°; S1 on C2 axial; C6 on C5 axial; C8 on C9 equatorial,0.037
5,H11-S1-C2-C3 -174°; S1 on C2 axial; C6 on C5 axial; C8 on C9 equatorial,0.037